Computed positions (Å) and forces (kcal/mol/Å, ±0.2), one bond to hydrogen stretched or pressed. Atoms in the order of the SMILES, hydrogens last

molecule                   bond    relaxed length (Å)  length (Å)  force on H, away from its neighbour (kcal/mol/Å)  energy above the relaxed shape (kcal/mol)
Cc1ccc(/C=N/C(=O)CCCO)cc1  C1–H18  1.090               0.959       147.4                                             8.5

**Cc1ccc(/C=N/C(=O)CCCO)cc1**

30
positions, forces
C -2.751 -2.454 -4.338 -82.6 34.9 108.2
C -1.923 -1.867 -3.231 -0.7 0.0 2.4
C -1.162 -2.691 -2.402 -0.5 0.4 -1.2
C -0.378 -2.151 -1.393 0.6 0.6 0.6
C -0.338 -0.771 -1.191 -0.7 -0.4 -0.8
C 0.508 -0.232 -0.130 0.5 1.0 0.4
N 0.600 1.019 0.112 0.0 -0.9 -0.1
C 1.499 1.392 1.127 -1.3 0.5 0.1
O 2.652 1.018 1.146 1.1 -0.4 -0.1
C 0.909 2.366 2.115 -0.3 0.0 0.4
C 1.767 2.568 3.354 -0.2 -0.9 -0.5
C 1.631 1.429 4.352 -0.1 0.3 0.4
O 1.821 0.151 3.770 0.6 0.1 -0.6
C -1.103 0.061 -2.012 1.1 -0.1 0.9
C -1.882 -0.486 -3.018 -0.3 -0.1 -0.4
H -3.498 -1.743 -4.688 -0.9 -0.1 2.3
H -3.263 -3.356 -4.007 -1.5 0.9 1.9
H -2.199 -2.692 -5.085 85.5 -36.3 -114.4
H -1.185 -3.763 -2.551 -0.1 -0.3 0.3
H 0.209 -2.800 -0.755 0.0 -0.1 0.0
H 1.073 -0.956 0.464 -0.1 0.1 -0.1
H -0.095 2.019 2.372 0.4 0.2 -0.2
H 0.774 3.302 1.569 0.0 -0.1 0.0
H 1.483 3.494 3.853 -0.2 0.5 0.3
H 2.810 2.672 3.051 0.3 0.1 -0.1
H 2.328 1.584 5.181 -0.1 0.0 -0.2
H 0.622 1.416 4.766 0.1 0.0 -0.1
H 2.569 0.212 3.167 -0.6 -0.1 0.5
H -1.075 1.128 -1.845 0.1 0.1 -0.1
H -2.473 0.163 -3.650 -0.2 0.1 0.0